**Geometry and vibrations (calculated, gas phase, Å, at the energy minimum)**

Cc1ccccc1/N=N/c1ccccc1NO, C13H13N3O:

30
C13H13N3O
N 0.5624 0.4334 -0.8961
C 1.7115 1.2653 1.1928
H -1.0476 -2.0651 1.7011
C -1.2805 -0.9753 -2.3090
H 2.1487 1.8776 -2.1167
C -1.2029 -0.9759 -0.9146
C -3.0848 -2.4556 -0.8027
H -2.7852 -2.3766 1.7782
H 0.1001 0.1695 1.7038
H 3.8953 3.4167 -1.2210
C 2.3256 1.9688 -1.0546
C -2.1047 -1.7185 -0.1403
C 1.5202 1.1939 -0.2107
N 1.0154 0.4272 2.0521
N -0.2285 -0.2440 -0.1866
H 4.1867 3.5858 1.2436
C -3.1685 -2.4592 -2.1893
H -3.9376 -3.0386 -2.6805
H -2.3249 -1.7184 -4.0228
C 2.6784 2.1481 1.6866
H -2.1769 -0.7213 1.7654
H 1.3674 0.2406 3.8930
O 0.9299 0.9207 3.3749
C 3.2881 2.8231 -0.5543
C -2.0236 -1.7217 1.3602
C -2.2627 -1.7171 -2.9439
C 3.4500 2.9128 0.8276
H -3.7897 -3.0335 -0.2200
H 2.8057 2.2285 2.7540
H -0.5673 -0.3913 -2.8702

Frequencies (harmonic, cm-1): 18, 57, 74, 92, 145, 165, 184, 203, 210, 237, 269, 310, 319, 352, 373, 449, 456, 485, 510, 536, 570, 577, 589, 601, 666, 712, 727, 755, 770, 784, 792, 850, 876, 885, 887, 945, 969, 974, 995, 1004, 1007, 1038, 1063, 1063, 1064, 1128, 1141, 1172, 1172, 1202, 1228, 1244, 1269, 1309, 1329, 1333, 1346, 1396, 1416, 1422, 1467, 1485, 1491, 1506, 1509, 1522, 1532, 1617, 1630, 1650, 1656, 3040, 3106, 3128, 3177, 3188, 3190, 3199, 3204, 3215, 3220, 3232, 3506, 3815
Zero-point energy: 6.509 eV
Entropy at 298.15 K (vibrations below 60 cm^-1 counted as 60): 506.8 J/(mol K)
Rotational constants (GHz): 0.998, 0.265, 0.210

Cc1ccccc1NC(=O)[C@H]1CCN(C(F)F)C1, C13H16F2N2O:

34
C13H16F2N2O
H 0.5615 2.1718 -2.8701
H 1.2205 0.6870 -2.1509
C 1.1866 -0.3510 2.0471
C -0.2507 -1.7933 0.5410
C -0.9738 0.8832 -2.0479
C 0.0506 -3.9724 2.2554
H 1.2510 -2.6516 3.4464
F 2.7546 1.9876 -0.4659
H -2.4958 2.4506 -1.8221
C 0.4487 1.4473 -2.0577
N -0.3606 -0.6610 -0.2862
H -1.4520 -3.0959 -0.6583
C 0.6570 -2.7554 2.5477
H -0.6645 3.7890 -1.2403
H 1.9032 -0.0476 1.2807
H 1.7241 -0.4369 2.9884
C -1.0763 -0.5094 -1.4404
H -0.9035 3.1519 0.3982
N 0.5245 2.1067 -0.7483
C -0.7193 2.8761 -0.6387
C -1.7741 1.9182 -1.2087
F 1.9797 3.7688 -1.4341
H -2.3220 1.4201 -0.4114
H 1.6319 3.3456 0.4786
H 0.1500 0.1630 0.0018
H -1.1868 -5.0285 0.8571
H -1.3702 0.7890 -3.0544
C 0.5207 -1.6556 1.7085
C -0.8645 -3.0094 0.2392
C 1.6958 2.8285 -0.4765
O -1.7682 -1.3693 -1.9535
H 0.4582 0.4568 2.1524
H 0.1718 -4.8135 2.9226
C -0.7082 -4.0904 1.1002

Frequencies (harmonic, cm-1): 23, 40, 49, 64, 75, 111, 124, 169, 197, 206, 207, 244, 275, 288, 322, 384, 420, 437, 446, 498, 535, 552, 557, 581, 653, 712, 719, 730, 756, 771, 781, 804, 851, 874, 884, 887, 914, 952, 962, 1001, 1008, 1009, 1016, 1044, 1061, 1064, 1071, 1105, 1126, 1139, 1176, 1177, 1195, 1217, 1218, 1253, 1272, 1281, 1296, 1320, 1324, 1330, 1343, 1359, 1360, 1380, 1397, 1419, 1441, 1484, 1498, 1499, 1504, 1518, 1526, 1536, 1592, 1643, 1661, 1754, 3013, 3019, 3022, 3077, 3080, 3100, 3120, 3124, 3125, 3128, 3137, 3174, 3189, 3206, 3255, 3522
Zero-point energy: 7.623 eV
Entropy at 298.15 K (vibrations below 60 cm^-1 counted as 60): 542.7 J/(mol K)
Rotational constants (GHz): 0.724, 0.262, 0.211

Cc1ccccc1NC(=O)c1c(N)nnc(C(F)F)c1CO, C14H14F2N4O2:

36
C14H14F2N4O2
C 3.0251 -2.0632 3.5740
H 1.2038 0.9857 -2.9099
H -0.8964 0.0767 3.2614
C -3.0286 2.8518 -1.5855
C 2.1076 -2.0469 2.3854
C 0.6635 -2.2952 0.1790
H 0.3587 1.0657 -4.4487
N 1.5402 -3.2420 0.5072
C -0.8929 1.4840 -2.7666
H 1.8486 0.2471 3.7347
H 0.9414 1.0809 2.4749
C -1.6490 2.3960 -3.4934
C -2.2927 1.9465 -0.8288
H -3.8511 3.3771 -1.1219
H 0.1238 -0.3219 -3.3952
N 0.0055 -2.5114 -1.0197
N 2.2730 -3.1021 1.6010
O -0.1458 -0.0125 3.8625
C -0.5411 -0.0801 0.5725
C 1.0017 0.1616 3.0638
H -3.2873 3.7826 -3.5035
C 0.4586 -1.1356 0.9575
H 0.2522 -0.1558 -1.2678
O -1.3458 0.3602 1.3812
H -2.5329 1.7681 0.2048
H 3.6098 -2.9789 3.5894
C -1.2313 1.2634 -1.4207
H -0.9527 -2.2035 -1.0593
C 1.1926 -1.0119 2.1246
F 2.3302 -1.9572 4.7322
C -2.7137 3.0799 -2.9167
H 0.1296 -3.4607 -1.3382
F 3.8792 -1.0008 3.5307
N -0.4470 0.3202 -0.7205
H -1.3954 2.5702 -4.5306
C 0.2588 0.7620 -3.4098

Frequencies (harmonic, cm-1): 20, 28, 47, 65, 77, 89, 112, 130, 139, 174, 180, 199, 210, 233, 249, 285, 306, 325, 329, 355, 373, 432, 444, 448, 476, 499, 510, 545, 549, 559, 600, 616, 627, 644, 668, 683, 727, 728, 749, 771, 775, 814, 837, 840, 879, 888, 929, 966, 1004, 1009, 1018, 1052, 1062, 1070, 1086, 1089, 1118, 1133, 1138, 1177, 1180, 1214, 1228, 1258, 1275, 1287, 1294, 1325, 1349, 1385, 1390, 1394, 1420, 1448, 1458, 1472, 1486, 1498, 1502, 1526, 1526, 1585, 1597, 1608, 1642, 1648, 1662, 1722, 3022, 3030, 3080, 3134, 3137, 3166, 3179, 3194, 3210, 3259, 3546, 3601, 3656, 3733
Zero-point energy: 7.526 eV
Entropy at 298.15 K (vibrations below 60 cm^-1 counted as 60): 603.8 J/(mol K)
Rotational constants (GHz): 0.600, 0.146, 0.130